Conformers, calculated (isolated molecules, atoms numbered as in the SMILES, hydrogens last, ±0.1 kcal/mol):

O=[N+]([O-])[C@H]1CCCCC[C@@H]1Cc1ccc2ccccc2c1

conformer	shape	energy above the lowest (kcal/mol)
1	O1-N2-C4-C5 -80°; C9-C10-C11-C12 69°; C10-C11-C12-C13 69°	0.00
2	O1-N2-C4-C5 115°; C9-C10-C11-C12 -58°; C10-C11-C12-C13 90°	0.33
3	O1-N2-C4-C5 -72°; C9-C10-C11-C12 -62°; C10-C11-C12-C13 87°	0.46
4	O1-N2-C4-C5 -68°; C9-C10-C11-C12 67°; C10-C11-C12-C13 68°	0.58
5	O1-N2-C4-C5 -82°; C9-C10-C11-C12 66°; C10-C11-C12-C13 -111°	0.60

O=[N+]([O-])[C@H]1CCCCCC[C@H]1COc1cc[nH]n1

conformer	shape	energy above the lowest (kcal/mol)
1	O1-N2-C4-C5 -51°; C10-C11-C12-O13 -61°; C11-C12-O13-C14 -77°; C12-O13-C14-C15 179°	0.00
2	O1-N2-C4-C5 104°; C10-C11-C12-O13 -179°; C11-C12-O13-C14 -179°; C12-O13-C14-C15 173°	0.35
3	O1-N2-C4-C5 3°; C10-C11-C12-O13 -171°; C11-C12-O13-C14 179°; C12-O13-C14-C15 178°	0.86
4	O1-N2-C4-C5 -78°; C10-C11-C12-O13 -175°; C11-C12-O13-C14 180°; C12-O13-C14-C15 177°	1.34

O=[N+]([O-])[C@H]1CCCCCC[C@H]1/N=N/[C@H]1CSC[C@H]1Br

conformer	shape	energy above the lowest (kcal/mol)
1	O1-N2-C4-C5 -54°; C10-C11-N12-N13 -141°; N12-N13-C14-C15 107°	0.00
2	O1-N2-C4-C5 -54°; C10-C11-N12-N13 -137°; N12-N13-C14-C15 110°	0.05
3	O1-N2-C4-C5 -46°; C10-C11-N12-N13 -105°; N12-N13-C14-C15 121°	0.10
4	O1-N2-C4-C5 -78°; C10-C11-N12-N13 -95°; N12-N13-C14-C15 122°	0.32
5	O1-N2-C4-C5 103°; C10-C11-N12-N13 -107°; N12-N13-C14-C15 160°	1.92

O=[N+]([O-])[C@H]1CCCCCC[C@H]1/N=N/[C@@H]1CSC[C@@H]1Br

conformer	shape	energy above the lowest (kcal/mol)
1	O1-N2-C4-C5 136°; C10-C11-N12-N13 16°; N12-N13-C14-C15 -115°	0.00
2	O1-N2-C4-C5 -63°; C10-C11-N12-N13 -99°; N12-N13-C14-C15 -112°	0.23
3	O1-N2-C4-C5 -82°; C10-C11-N12-N13 121°; N12-N13-C14-C15 -116°	0.24
4	O1-N2-C4-C5 164°; C10-C11-N12-N13 -102°; N12-N13-C14-C15 -115°	0.25
5	O1-N2-C4-C5 -21°; C10-C11-N12-N13 32°; N12-N13-C14-C15 -98°	0.44

O=[N+]([O-])[C@H]1CCCCNC1

conformer	shape	energy above the lowest (kcal/mol)
1	O1-N2-C4-C5 -32°	0.00
2	O1-N2-C4-C5 -36°	1.46
3	O1-N2-C4-C5 -51°	2.01
4	O1-N2-C4-C5 -40°	4.95

O=[N+]([O-])[C@H]1CCCCS[C@H]1Cl

conformer	shape	energy above the lowest (kcal/mol)
1	O1-N2-C4-C5 -10°	0.00
2	O1-N2-C4-C5 -9°	1.75
3	O1-N2-C4-C5 -71°	3.41
4	O1-N2-C4-C5 -7°	3.49
5	O1-N2-C4-C5 -105°	5.05